**Bonds broken and formed, calculated (isolated molecules, 298.15 K, bond dissociation enthalpies in kJ/mol, from a machine-learned potential, ±2 kJ/mol)**

COc1ccc(O)nn1 + C -> CO + COc1cccnn1; broken O-C in COc1ccc(O)nn1 481, C-H in C 438; formed O-C in CO 384, C-H in COc1cccnn1 458; ΔH 919 - 842 = 77 kJ/mol